## Computed geometry (gas phase, Å, at the energy minimum)

### C=CCN/C=C\C(C)=O, C7H11NO

20
C=CCN/C=C\C(C)=O
C 2.0847 1.7934 0.5065
C 1.2827 2.6306 -0.1461
C -0.0912 2.2821 -0.6501
N -0.5271 0.9531 -0.3091
C -0.2816 -0.1105 -1.0843
C -0.4871 -1.4126 -0.7212
C -0.9443 -1.7681 0.5976
C -1.0730 -3.2344 0.9300
O -1.2008 -0.9225 1.4640
H 1.7834 0.7778 0.7234
H 3.0609 2.1097 0.8423
H 1.6059 3.6458 -0.3476
H -0.1178 2.3856 -1.7377
H -0.8139 2.9992 -0.2573
H -0.8251 0.7228 0.6349
H 0.0970 0.1189 -2.0746
H -0.2864 -2.1868 -1.4443
H -1.3387 -3.8271 0.0572
H -0.1133 -3.5944 1.3031
H -1.8144 -3.3627 1.7133

Rotational constants (GHz): 3.601, 0.802, 0.765

### CC(=O)N[C@@H](CN)Cc1ccc(C)cc1, C12H18N2O

33
CC(=O)N[C@@H](CN)Cc1ccc(C)cc1
C -1.6439 1.6231 -4.3862
C -1.3934 1.2760 -2.9394
O -2.1598 1.6158 -2.0521
N -0.2543 0.5746 -2.6904
C -0.0186 0.0039 -1.3765
C 1.0574 -1.0626 -1.5025
N 0.7181 -2.0131 -2.5621
C 0.3875 1.0834 -0.3668
C 0.3557 0.5716 1.0461
C -0.8695 0.3633 1.6824
C -0.9241 -0.1523 2.9706
C 0.2412 -0.4729 3.6681
C 0.1778 -1.0037 5.0725
C 1.4629 -0.2601 3.0341
C 1.5193 0.2541 1.7422
H -1.7723 2.6995 -4.4685
H -0.8390 1.3040 -5.0443
H -2.5744 1.1526 -4.6972
H 0.1523 0.0627 -3.4574
H -0.9498 -0.4537 -1.0233
H 1.9964 -0.5779 -1.7796
H 1.2003 -1.5207 -0.5205
H -0.0943 -2.5553 -2.2964
H 1.4732 -2.6697 -2.7023
H 1.3860 1.4453 -0.6216
H -0.3095 1.9124 -0.4740
H -1.7848 0.6119 1.1591
H -1.8857 -0.3078 3.4433
H 1.0464 -1.6196 5.2989
H -0.7167 -1.6058 5.2229
H 0.1525 -0.1882 5.7963
H 2.3816 -0.5010 3.5543
H 2.4815 0.4102 1.2702

Rotational constants (GHz): 1.205, 0.278, 0.248

### CC(C)(C)c1cc(S)nc(C(N)=O)n1, C9H13N3OS

27
CC(C)(C)c1cc(S)nc(C(N)=O)n1
C 2.0608 -0.3101 1.8308
C 0.7216 -0.6867 1.2061
C 0.7944 -2.1248 0.6842
C -0.3781 -0.5826 2.2671
C 0.3583 0.2243 0.0486
C 1.1538 1.2718 -0.3847
C 0.6906 2.0249 -1.4668
S 1.6616 3.3593 -2.0539
N -0.4623 1.7704 -2.0751
C -1.1528 0.7441 -1.5820
C -2.4761 0.4431 -2.2673
N -3.1264 -0.6140 -1.7300
O -2.8840 1.0992 -3.2003
N -0.8111 -0.0365 -0.5638
H 2.0473 0.7038 2.2317
H 2.2756 -0.9899 2.6547
H 2.8770 -0.3903 1.1123
H 1.5797 -2.2276 -0.0654
H 1.0174 -2.8030 1.5083
H -0.1510 -2.4206 0.2342
H -1.3448 -0.8561 1.8494
H -0.1522 -1.2540 3.0959
H -0.4472 0.4329 2.6584
H 2.0956 1.5080 0.0846
H 0.7923 3.6844 -3.0175
H -2.7251 -1.0954 -0.9471
H -4.0148 -0.8748 -2.1125

Rotational constants (GHz): 0.659, 0.521, 0.311

### CS(=O)(=O)c1cn[nH]c1CSc1cc(N)ccc1Cl, C11H12ClN3O2S2

31
CS(=O)(=O)c1cn[nH]c1CSc1cc(N)ccc1Cl
C 2.8800 -1.8987 -2.2560
S 1.3649 -1.4903 -1.4540
O 1.0748 -2.5410 -0.5178
O 0.3947 -1.1705 -2.4635
C 1.7210 -0.0520 -0.5593
C 2.5817 0.0499 0.5596
N 2.5377 1.2605 1.0851
N 1.6548 1.9279 0.3147
C 1.1258 1.1959 -0.6813
C 0.0867 1.7459 -1.5999
S -1.2016 2.6608 -0.7101
C -1.7827 1.4267 0.4124
C -1.6383 0.0627 0.1688
C -2.0462 -0.8866 1.1089
N -1.8805 -2.2388 0.8398
C -2.6685 -0.4489 2.2815
C -2.8564 0.9048 2.5101
C -2.4066 1.8415 1.5905
Cl -2.6289 3.5281 1.9178
H 3.1463 -1.0939 -2.9346
H 3.6477 -2.0516 -1.5024
H 2.6933 -2.8210 -2.8018
H 3.2066 -0.7109 0.9952
H 1.3606 2.8529 0.5812
H 0.5211 2.4933 -2.2650
H -0.3239 0.9529 -2.2152
H -1.2163 -0.2874 -0.7622
H -1.0725 -2.4599 0.2754
H -1.9323 -2.8295 1.6524
H -3.0042 -1.1692 3.0152
H -3.3384 1.2464 3.4146

Rotational constants (GHz): 0.489, 0.219, 0.185

### C=Cc1c(S(C)(=O)=O)ncc2cncc(/C=N/O)c12, C12H11N3O3S

30
C=Cc1c(S(C)(=O)=O)ncc2cncc(/C=N/O)c12
C -2.4263 0.5877 1.1682
C -1.2303 0.0012 1.1871
C -0.1689 0.2761 0.1943
C 0.4110 1.5266 0.0853
S -0.0545 2.8655 1.1955
C 1.2295 4.0523 0.9643
O 0.0332 2.3804 2.5409
O -1.2778 3.4432 0.7185
N 1.3724 1.8862 -0.7951
C 1.8326 0.9552 -1.5922
C 1.3721 -0.3782 -1.5694
C 1.9460 -1.3543 -2.4165
N 1.5688 -2.6085 -2.4386
C 0.5555 -2.9525 -1.6074
C -0.0882 -2.1013 -0.7302
C -1.1927 -2.6574 0.0668
N -1.0361 -3.8092 0.5968
O -2.2124 -4.2130 1.2314
C 0.3360 -0.7395 -0.6792
H -2.6890 1.3170 0.4159
H -3.1582 0.3619 1.9299
H -0.9912 -0.7211 1.9586
H 0.9663 4.8429 1.6647
H 2.1868 3.6120 1.2221
H 1.2211 4.4125 -0.0573
H 2.6109 1.2414 -2.2905
H 2.7464 -1.0642 -3.0884
H 0.2316 -3.9824 -1.6613
H -2.1308 -2.1246 0.1677
H -1.9641 -5.0559 1.6181

Rotational constants (GHz): 0.569, 0.255, 0.186